**Calculated enthalpies of homolysis (gas phase, 298.15 K, from a machine-learned potential, ±0.02 eV)**

CC#CC=C=CBr:

bond	radicals formed	enthalpy of homolysis (eV)
C-Br	[CH]=C=CC#CC + [Br] (bromine atom)	2.247
C-H	CC#C[C]=C=CBr + [H] (hydrogen atom)	3.509
C-H	[CH2]C#CC=C=CBr + [H] (hydrogen atom)	3.812
C-H	CC#CC=C=[C]Br + [H] (hydrogen atom)	3.864
C-C	[C]#CC + [CH]=C=CBr	4.932
C-C	[CH3] (methyl radical) + [C]#CC=C=CBr	5.412

C=Cc1cccc(OCS)c1:

bond	radicals formed	enthalpy of homolysis (eV)
C-O	C=Cc1cccc([O])c1 + [CH2]S	2.628
C-S	[CH2]Oc1cccc(C=C)c1 + [SH] (sulfanyl radical)	3.130
S-H	C=Cc1cccc(OC[S])c1 + [H] (hydrogen atom)	3.773
C-H	C=Cc1cccc(O[CH]S)c1 + [H] (hydrogen atom)	4.071
C-O	C=Cc1c[c]ccc1 + [O]CS	4.358
C-H	C=[C]c1cccc(OCS)c1 + [H] (hydrogen atom)	4.483
C-H	[CH]=Cc1cccc(OCS)c1 + [H] (hydrogen atom)	4.808
C-H	C=Cc1[c]c(OCS)ccc1 + [H] (hydrogen atom)	4.833
C-H	C=Cc1cc[c]c(OCS)c1 + [H] (hydrogen atom)	4.875
C-H	C=Cc1c[c]cc(OCS)c1 + [H] (hydrogen atom)	4.889
C-H	C=Cc1[c]ccc(OCS)c1 + [H] (hydrogen atom)	4.916
C-C	[CH]=C (vinyl radical) + SCOc1c[c]ccc1	5.029

OCCc1nnco1:

bond	radicals formed	enthalpy of homolysis (eV)
C-C	[CH2]O + [CH2]c1nnco1	3.450
C-H	OC[CH]c1nnco1 + [H] (hydrogen atom)	3.984
C-H	O[CH]Cc1nnco1 + [H] (hydrogen atom)	4.139
C-O	[OH] (hydroxyl radical) + [CH2]Cc1nnco1	4.213
O-H	[O]CCc1nnco1 + [H] (hydrogen atom)	4.680
C-C	[CH2]CO + [c]1nnco1	5.128
C-H	OCCc1nn[c]o1 + [H] (hydrogen atom)	5.255

N#Cc1ccc(CPC2CCC2)cc1:

bond	radicals formed	enthalpy of homolysis (eV)
C-P	[CH2]c1ccc(C#N)cc1 + [PH]C1CCC1	2.635
C-P	N#Cc1ccc(C[PH])cc1 + [CH]1CCC1	3.186
P-H	N#Cc1ccc(C[P]C2CCC2)cc1 + [H] (hydrogen atom)	3.491
C-H	N#Cc1ccc([CH]PC2CCC2)cc1 + [H] (hydrogen atom)	3.755
C-H	N#Cc1ccc(CP[C]2CCC2)cc1 + [H] (hydrogen atom)	4.072
C-H	N#Cc1ccc(CPC2[CH]CC2)cc1 + [H] (hydrogen atom)	4.305
C-H	N#Cc1ccc(CPC2C[CH]C2)cc1 + [H] (hydrogen atom)	4.328
C-C	N#Cc1cc[c]cc1 + [CH2]PC1CCC1	4.345
C-H	N#Cc1c[c]c(CPC2CCC2)cc1 + [H] (hydrogen atom)	4.918
C-H	N#Cc1[c]cc(CPC2CCC2)cc1 + [H] (hydrogen atom)	4.958
C-C	[C]#N + [c]1ccc(CPC2CCC2)cc1	5.830

COc1nc(-c2ccccc2)cc(C(C)(C)C)n1:

bond	radicals formed	enthalpy of homolysis (eV)
C-C	COc1nc([C](C)C)cc(-c2ccccc2)n1 + [CH3] (methyl radical)	3.324
C-O	[CH3] (methyl radical) + CC(C)(C)c1cc(-c2ccccc2)nc([O])n1	3.469
C-C	COc1n[c]cc(-c2ccccc2)n1 + C[C](C)C (tert-butyl radical)	4.206
C-H	[CH2]Oc1nc(-c2ccccc2)cc(C(C)(C)C)n1 + [H] (hydrogen atom)	4.274
C-H	[CH2]C(C)(C)c1cc(-c2ccccc2)nc(OC)n1 + [H] (hydrogen atom)	4.441
C-O	C[O] (methoxy radical) + CC(C)(C)c1cc(-c2ccccc2)n[c]n1	4.635
C-H	COc1nc(-c2[c]cccc2)cc(C(C)(C)C)n1 + [H] (hydrogen atom)	4.831
C-H	COc1nc(-c2c[c]ccc2)cc(C(C)(C)C)n1 + [H] (hydrogen atom)	4.890
C-H	COc1nc(-c2cc[c]cc2)cc(C(C)(C)C)n1 + [H] (hydrogen atom)	4.893
C-H	COc1nc(-c2ccccc2)[c]c(C(C)(C)C)n1 + [H] (hydrogen atom)	4.902
C-C	COc1n[c]cc(C(C)(C)C)n1 + [c]1ccccc1 (phenyl radical)	4.955

COCC#CCC(C)C:

bond	radicals formed	enthalpy of homolysis (eV)
C-O	C[O] (methoxy radical) + [CH2]C#CCC(C)C	3.125
C-C	[CH2]C#CCOC + C[CH]C (isopropyl radical)	3.363
C-O	[CH3] (methyl radical) + CC(C)CC#CC[O]	3.665
C-H	CO[CH]C#CCC(C)C + [H] (hydrogen atom)	3.703
C-H	COCC#C[CH]C(C)C + [H] (hydrogen atom)	3.882
C-C	C[CH]CC#CCOC + [CH3] (methyl radical)	3.902
C-H	[CH2]OCC#CCC(C)C + [H] (hydrogen atom)	4.192
C-H	COCC#CC[C](C)C + [H] (hydrogen atom)	4.244
C-H	[CH2]C(C)CC#CCOC + [H] (hydrogen atom)	4.415
C-C	[CH2]OC + [C]#CCC(C)C	5.160
C-C	[C]#CCOC + [CH2]C(C)C	5.435